Calculated positions (Å), relaxed positions (Å), forces (eV/Å, ±0.009) and work on the way back, half of force times distance (eV), a distorted molecule. Atoms in the order of the SMILES, hydrogens last

N#C[C@@H](CB(O)O)c1ccc(Cl)cc1

23
positions, relaxed positions, forces, work
N -2.651 -1.808 -0.281 -2.636 -1.784 -0.287 0.209 0.158 0.062 0.003
C -1.596 -1.333 -0.372 -1.597 -1.292 -0.416 -3.389 -2.192 0.263 -0.049
C -0.407 -0.722 -0.588 -0.327 -0.595 -0.647 6.163 3.846 -2.282 0.558
C -0.646 0.723 -1.346 -0.597 0.750 -1.357 0.773 0.133 -0.225 0.022
B -1.380 0.698 -2.800 -1.359 0.694 -2.748 -0.448 -1.227 3.149 0.080
O -0.943 1.533 -3.690 -0.913 1.537 -3.719 1.920 1.936 -0.975 0.047
O -2.467 -0.039 -3.074 -2.421 -0.105 -3.039 -0.998 -1.737 0.873 0.050
C 0.452 -0.425 0.657 0.439 -0.408 0.644 -0.083 -0.465 0.795 -0.009
C -0.205 -0.196 1.892 -0.211 -0.192 1.857 0.940 -0.207 -0.936 0.013
C 0.545 0.032 3.055 0.515 0.042 3.018 -0.546 0.236 -1.583 0.039
C 1.920 0.110 3.015 1.901 0.060 2.959 0.220 -0.724 -2.594 0.089
Cl 2.752 0.335 4.453 2.812 0.344 4.401 0.878 0.288 1.022 0.001
C 2.616 -0.100 1.772 2.571 -0.155 1.761 -8.099 -0.252 0.397 0.187
C 1.885 -0.424 0.600 1.831 -0.388 0.608 -2.684 1.267 3.670 0.110
H 0.350 -1.218 -1.328 0.262 -1.236 -1.308 -1.857 0.096 1.209 0.093
H -1.219 1.401 -0.644 -1.167 1.383 -0.670 0.724 -0.678 -0.699 0.034
H 0.387 1.197 -1.584 0.363 1.247 -1.499 -1.583 -0.803 0.901 0.037
H -1.431 1.535 -4.488 -1.453 1.479 -4.511 -0.719 0.002 -1.146 0.021
H -2.703 -0.667 -2.344 -2.733 -0.663 -2.322 0.151 0.908 -1.067 -0.012
H -1.298 -0.213 1.914 -1.292 -0.219 1.905 0.432 -0.008 0.173 0.001
H 0.004 0.240 3.928 0.014 0.204 3.960 -0.368 0.090 1.286 0.017
H 3.560 -0.169 1.729 3.649 -0.143 1.737 6.988 -0.133 -0.026 0.309
H 2.352 -0.574 -0.291 2.347 -0.556 -0.328 1.376 -0.532 -2.270 0.034

Sum of the work: 1.674 eV. Energy above the relaxed shape: 1.611 eV